Dissociation curves, calculated (gas phase, molecules kept rigid in the shapes that they have in contact, zero with the same shapes far apart, from a machine-learned potential, ±0.1 kcal/mol)

C=C/C=C/S and acetic acid (CC(=O)O), C···H

{"distance_angstrom": 2.02, "interaction_energy_kcal_per_mol": -3.2}
{"distance_angstrom": 2.22, "interaction_energy_kcal_per_mol": -5.0}
{"distance_angstrom": 2.42, "interaction_energy_kcal_per_mol": -5.5}
{"distance_angstrom": 2.62, "interaction_energy_kcal_per_mol": -5.2}
{"distance_angstrom": 2.82, "interaction_energy_kcal_per_mol": -4.7}
{"distance_angstrom": 3.12, "interaction_energy_kcal_per_mol": -3.7}
{"distance_angstrom": 3.42, "interaction_energy_kcal_per_mol": -2.9}
{"distance_angstrom": 3.92, "interaction_energy_kcal_per_mol": -1.8}
{"distance_angstrom": 4.42, "interaction_energy_kcal_per_mol": -1.2}
{"distance_angstrom": 5.42, "interaction_energy_kcal_per_mol": -0.5}
{"distance_angstrom": 6.42, "interaction_energy_kcal_per_mol": -0.2}
{"distance_angstrom": 8.42, "interaction_energy_kcal_per_mol": -0.1}

CS[C@@H]1O[C@@H]1C and aniline (Nc1ccccc1), S···N

{"distance_angstrom": 3.18, "interaction_energy_kcal_per_mol": -3.2}
{"distance_angstrom": 3.38, "interaction_energy_kcal_per_mol": -5.6}
{"distance_angstrom": 3.58, "interaction_energy_kcal_per_mol": -6.2}
{"distance_angstrom": 3.78, "interaction_energy_kcal_per_mol": -5.9}
{"distance_angstrom": 3.98, "interaction_energy_kcal_per_mol": -5.2}
{"distance_angstrom": 4.28, "interaction_energy_kcal_per_mol": -4.1}
{"distance_angstrom": 4.58, "interaction_energy_kcal_per_mol": -3.2}
{"distance_angstrom": 5.08, "interaction_energy_kcal_per_mol": -2.0}
{"distance_angstrom": 5.58, "interaction_energy_kcal_per_mol": -1.2}
{"distance_angstrom": 6.58, "interaction_energy_kcal_per_mol": -0.5}
{"distance_angstrom": 7.58, "interaction_energy_kcal_per_mol": -0.3}
{"distance_angstrom": 9.58, "interaction_energy_kcal_per_mol": -0.1}

hydrogen bromide (Br) and formamide (NC=O), Br···O

{"distance_angstrom": 2.78, "interaction_energy_kcal_per_mol": -2.7}
{"distance_angstrom": 2.98, "interaction_energy_kcal_per_mol": -6.7}
{"distance_angstrom": 3.18, "interaction_energy_kcal_per_mol": -7.6}
{"distance_angstrom": 3.38, "interaction_energy_kcal_per_mol": -7.2}
{"distance_angstrom": 3.58, "interaction_energy_kcal_per_mol": -6.2}
{"distance_angstrom": 3.88, "interaction_energy_kcal_per_mol": -4.6}
{"distance_angstrom": 4.18, "interaction_energy_kcal_per_mol": -3.4}
{"distance_angstrom": 4.68, "interaction_energy_kcal_per_mol": -2.0}
{"distance_angstrom": 5.18, "interaction_energy_kcal_per_mol": -1.2}
{"distance_angstrom": 6.18, "interaction_energy_kcal_per_mol": -0.5}
{"distance_angstrom": 7.18, "interaction_energy_kcal_per_mol": -0.3}
{"distance_angstrom": 9.18, "interaction_energy_kcal_per_mol": -0.1}

CS[C@@H]1C=CC1 and acetaldehyde (CC=O), S···C

{"distance_angstrom": 2.98, "interaction_energy_kcal_per_mol": -2.2}
{"distance_angstrom": 3.18, "interaction_energy_kcal_per_mol": -4.0}
{"distance_angstrom": 3.38, "interaction_energy_kcal_per_mol": -4.4}
{"distance_angstrom": 3.58, "interaction_energy_kcal_per_mol": -4.1}
{"distance_angstrom": 3.78, "interaction_energy_kcal_per_mol": -3.6}
{"distance_angstrom": 4.08, "interaction_energy_kcal_per_mol": -2.8}
{"distance_angstrom": 4.38, "interaction_energy_kcal_per_mol": -2.1}
{"distance_angstrom": 4.88, "interaction_energy_kcal_per_mol": -1.3}
{"distance_angstrom": 5.38, "interaction_energy_kcal_per_mol": -0.8}
{"distance_angstrom": 6.38, "interaction_energy_kcal_per_mol": -0.3}
{"distance_angstrom": 7.38, "interaction_energy_kcal_per_mol": -0.2}
{"distance_angstrom": 9.38, "interaction_energy_kcal_per_mol": -0.1}

NC/C=C/C=O and benzonitrile (N#Cc1ccccc1), H···N

{"distance_angstrom": 1.87, "interaction_energy_kcal_per_mol": -4.5}
{"distance_angstrom": 2.07, "interaction_energy_kcal_per_mol": -7.0}
{"distance_angstrom": 2.27, "interaction_energy_kcal_per_mol": -7.6}
{"distance_angstrom": 2.47, "interaction_energy_kcal_per_mol": -7.3}
{"distance_angstrom": 2.67, "interaction_energy_kcal_per_mol": -6.6}
{"distance_angstrom": 2.97, "interaction_energy_kcal_per_mol": -5.4}
{"distance_angstrom": 3.27, "interaction_energy_kcal_per_mol": -4.3}
{"distance_angstrom": 3.77, "interaction_energy_kcal_per_mol": -3.0}
{"distance_angstrom": 4.27, "interaction_energy_kcal_per_mol": -2.1}
{"distance_angstrom": 5.27, "interaction_energy_kcal_per_mol": -1.2}
{"distance_angstrom": 6.27, "interaction_energy_kcal_per_mol": -0.7}
{"distance_angstrom": 8.27, "interaction_energy_kcal_per_mol": -0.3}

C[SiH2]C(N)=O and hydrogen fluoride (F), O···H

{"distance_angstrom": 1.20, "interaction_energy_kcal_per_mol": -1.8}
{"distance_angstrom": 1.40, "interaction_energy_kcal_per_mol": -11.9}
{"distance_angstrom": 1.60, "interaction_energy_kcal_per_mol": -13.9}
{"distance_angstrom": 1.80, "interaction_energy_kcal_per_mol": -12.9}
{"distance_angstrom": 2.00, "interaction_energy_kcal_per_mol": -11.0}
{"distance_angstrom": 2.30, "interaction_energy_kcal_per_mol": -8.2}
{"distance_angstrom": 2.60, "interaction_energy_kcal_per_mol": -5.9}
{"distance_angstrom": 3.10, "interaction_energy_kcal_per_mol": -3.5}
{"distance_angstrom": 3.60, "interaction_energy_kcal_per_mol": -2.1}
{"distance_angstrom": 4.60, "interaction_energy_kcal_per_mol": -0.9}
{"distance_angstrom": 5.60, "interaction_energy_kcal_per_mol": -0.4}
{"distance_angstrom": 7.60, "interaction_energy_kcal_per_mol": -0.2}